**Calculated geometry and vibrations (isolated molecules, Å, at the energy minimum)**

COC(=O)c1ccccc1C[C@@H]1CC[C@H]2CNC[C@@H]2CCS1, C18H25NO2S

47
COC(=O)c1ccccc1C[C@@H]1CC[C@H]2CNC[C@@H]2CCS1 C18H25NO2S
H -0.9954 3.1870 0.3453
C 0.7057 -2.9429 0.7719
C -2.5543 -2.4667 3.5020
H 2.3164 3.7225 -2.7090
C -2.4076 -3.6433 2.7789
N 0.7926 2.8059 -3.8515
C -1.6439 -1.4336 3.3299
H 2.4582 1.9761 -2.9235
O 1.6082 -2.1661 0.5592
H 0.3200 -0.1793 0.1839
H 0.7063 2.5555 1.3644
H 1.7166 -3.6308 -1.5480
H 0.5784 3.4743 -1.0951
C 1.8037 1.8680 -0.3825
C -1.7182 2.4553 -0.0134
H -2.3997 1.5914 -1.8520
C -0.4266 -2.7322 1.7165
C 1.1528 1.6346 0.9825
H 0.3318 0.7797 -3.8655
H -1.0740 1.8312 -4.0160
H 2.1743 0.9071 -0.7545
S -1.6250 0.9699 1.0108
C 1.7508 2.7929 -2.7490
H 2.6860 2.4968 -0.2303
H 1.3840 -0.6683 2.3193
H 2.6573 -4.3760 -0.2470
H -1.2224 -4.6808 1.3309
C -1.5946 2.2475 -1.5147
H 1.9545 1.3823 1.6807
C 0.1421 0.4798 1.0296
H -2.7058 2.8521 0.2257
H -1.7449 3.2193 -2.0017
H 0.2769 3.6784 -3.8180
C 1.7022 -4.3853 -0.7658
H -0.1765 0.6506 -1.6161
H -3.3748 -2.3505 4.1961
C -0.2551 1.6794 -1.9683
C 0.9501 2.5126 -1.4664
H 1.5006 -5.3657 -1.1823
H -3.1081 -4.4563 2.9028
O 0.6337 -4.1334 0.1505
C 0.3455 -0.3439 2.3109
H -1.7663 -0.5142 3.8860
C -0.5708 -1.5332 2.4421
H 0.1806 0.3133 3.1668
C -1.3486 -3.7701 1.8941
C -0.1167 1.7089 -3.5101

Frequencies (harmonic, cm-1): 10, 21, 41, 49, 92, 97, 106, 112, 158, 165, 176, 188, 206, 221, 238, 262, 282, 316, 328, 343, 358, 379, 388, 419, 442, 456, 470, 481, 508, 547, 593, 613, 657, 677, 688, 709, 718, 750, 761, 813, 821, 841, 849, 860, 873, 892, 897, 920, 958, 966, 980, 984, 992, 1006, 1007, 1008, 1035, 1043, 1058, 1076, 1097, 1109, 1110, 1123, 1128, 1138, 1157, 1162, 1177, 1182, 1186, 1193, 1221, 1229, 1230, 1254, 1268, 1285, 1296, 1303, 1307, 1309, 1324, 1326, 1329, 1340, 1347, 1349, 1358, 1369, 1389, 1393, 1397, 1409, 1463, 1465, 1476, 1479, 1479, 1484, 1488, 1496, 1498, 1500, 1508, 1510, 1526, 1621, 1649, 1762, 2990, 3001, 3007, 3020, 3029, 3041, 3046, 3051, 3056, 3061, 3063, 3070, 3077, 3099, 3104, 3105, 3107, 3118, 3145, 3176, 3181, 3193, 3206, 3230, 3494
Zero-point energy: 255.6 kcal/mol
Entropy at 298.15 K (vibrations below 60 cm^-1 counted as 60): 616.2 J/(mol K)
Rotational constants (GHz): 0.402, 0.166, 0.139

COC(=O)c1ccccc1C[C@@H]1CC[C@H]2CNC[C@H]2CCS1, C18H25NO2S

47
COC(=O)c1ccccc1C[C@@H]1CC[C@H]2CNC[C@H]2CCS1 C18H25NO2S
C -2.5537 0.0897 0.0030
N -4.2455 0.6916 -3.2087
H 0.2064 0.1190 0.3351
C -0.6081 0.6853 -2.2921
H -4.4686 1.1566 -1.2015
H 0.2562 -1.2466 2.5240
H -2.0679 -1.8401 0.8257
H -1.7000 -0.4727 1.8676
S 0.0957 -1.7622 -1.1193
H -0.3207 1.3820 -3.0865
C 1.9825 2.9101 3.8277
H 2.4680 -3.1803 0.4904
H -3.4995 0.1559 0.5492
C 0.6336 -1.5856 1.5616
C -1.9905 0.1255 -2.6050
C -4.2893 0.2665 -1.8110
C 4.2883 -2.0697 0.6842
C 2.9242 -2.2676 0.8468
H -2.1520 1.1075 0.0111
H 1.3860 3.4480 3.0958
H -2.9685 -1.4235 -1.4456
H 2.7409 3.5558 4.2550
H 1.4311 0.0696 -1.8881
H 0.6406 -0.8285 -3.1811
C -0.1809 -0.8922 0.4575
C -2.9083 -0.3346 -1.4266
H -5.1145 -0.4224 -1.6376
H -2.7737 2.1246 -2.8913
H 0.4720 -2.6641 1.5003
O 0.7136 1.0426 2.5593
H -4.3823 -0.1191 -3.8016
C 4.0923 0.0647 1.7553
C 1.9194 0.9468 2.5713
H 4.8884 -2.8304 0.2046
C 2.1082 -1.3100 1.4521
C -1.6560 -0.8260 0.8336
C 2.7148 -0.1256 1.9127
H 4.5383 0.9757 2.1223
H -2.5912 1.2396 -4.4074
O 2.6993 1.8429 3.2008
H -0.6328 1.2774 -1.3764
H -1.8569 -0.7395 -3.2624
C -2.8650 1.1383 -3.3580
C 0.4840 -0.3714 -2.2026
H 1.3272 2.5216 4.6029
C 4.8772 -0.8952 1.1372
H 5.9379 -0.7301 1.0156

Frequencies (harmonic, cm-1): 18, 25, 38, 50, 68, 91, 100, 126, 158, 168, 178, 185, 209, 225, 230, 249, 278, 310, 338, 350, 353, 376, 383, 418, 442, 451, 481, 492, 512, 551, 604, 611, 636, 664, 676, 708, 721, 756, 765, 815, 820, 824, 852, 858, 873, 892, 897, 931, 954, 963, 970, 979, 1006, 1008, 1008, 1018, 1037, 1046, 1059, 1070, 1085, 1090, 1112, 1122, 1130, 1153, 1159, 1164, 1181, 1181, 1186, 1190, 1221, 1230, 1231, 1244, 1262, 1284, 1290, 1299, 1302, 1315, 1320, 1327, 1334, 1345, 1347, 1354, 1357, 1370, 1381, 1400, 1402, 1410, 1464, 1470, 1475, 1478, 1481, 1482, 1491, 1496, 1496, 1505, 1508, 1509, 1526, 1621, 1649, 1762, 3008, 3009, 3013, 3016, 3019, 3023, 3040, 3043, 3046, 3057, 3063, 3064, 3075, 3087, 3096, 3098, 3104, 3113, 3146, 3178, 3184, 3197, 3206, 3226, 3499
Zero-point energy: 255.4 kcal/mol
Entropy at 298.15 K (vibrations below 60 cm^-1 counted as 60): 619.2 J/(mol K)
Rotational constants (GHz): 0.453, 0.149, 0.129

COC(=O)c1ccccc1CCC[C@@H]1CCCOCC1, C17H24O3

44
COC(=O)c1ccccc1CCC[C@@H]1CCCOCC1 C17H24O3
O 2.2231 0.1769 1.6719
H 1.3490 1.8980 -1.6674
H 1.3665 1.2141 -3.2728
H -3.1560 -0.2269 -0.1570
C 2.2924 0.5782 0.3876
H -0.2846 0.5890 0.2321
H 0.4330 -1.1611 -3.5179
C -1.6737 -1.6778 0.4264
C 0.9207 -1.3460 -2.5691
H 2.5310 0.7001 3.5921
H -1.4758 2.5287 1.3529
C 1.8294 -2.8987 -0.9748
C 2.6174 1.1738 2.6208
C -1.9193 1.5348 1.2337
C 1.2572 -0.2499 -1.7686
C 2.1587 -1.8328 -0.1542
H -0.7262 2.1802 -3.1833
H 1.9603 2.0375 2.5540
H -2.4839 -2.4073 0.3776
C -0.6027 1.3869 -2.4433
C -2.0971 -0.4242 -0.3410
H -2.3510 2.0870 -1.4144
H -0.6491 0.8089 2.8107
H 2.6338 -2.0084 0.7993
C -1.2975 -1.4332 1.8815
C 0.9037 1.1265 -2.2872
C -1.3200 0.8524 0.0017
H -0.2744 -1.0486 1.9471
H -1.3283 -2.3748 2.4311
H -0.8064 -2.1332 -0.0598
H -2.2615 1.3040 3.3408
H -2.9899 1.6826 1.0641
O 2.6435 1.6897 0.0762
H 3.6399 1.4908 2.4340
H -2.0066 -0.6427 -1.4059
C 1.8896 -0.5149 -0.5429
H -0.8449 2.7693 -0.8332
O -2.1754 -0.5409 2.5501
C -1.7147 0.7965 2.5463
H 2.0559 -3.9097 -0.6693
C -1.3130 1.8386 -1.1680
H -1.0901 0.5062 -2.8660
C 1.2019 -2.6503 -2.1913
H 0.9352 -3.4694 -2.8444

Frequencies (harmonic, cm-1): 28, 36, 43, 56, 69, 92, 112, 128, 142, 161, 169, 203, 220, 255, 270, 286, 321, 328, 349, 371, 377, 422, 427, 458, 472, 481, 542, 556, 573, 579, 670, 725, 752, 755, 767, 801, 814, 832, 841, 873, 889, 894, 899, 927, 934, 966, 979, 1002, 1006, 1013, 1043, 1059, 1060, 1068, 1097, 1104, 1122, 1135, 1146, 1161, 1178, 1180, 1185, 1195, 1215, 1220, 1223, 1239, 1259, 1288, 1292, 1298, 1300, 1317, 1320, 1336, 1345, 1353, 1371, 1387, 1390, 1394, 1400, 1404, 1416, 1432, 1473, 1476, 1480, 1487, 1488, 1495, 1495, 1500, 1505, 1507, 1507, 1521, 1527, 1621, 1648, 1777, 2978, 3004, 3010, 3011, 3029, 3032, 3035, 3042, 3047, 3052, 3062, 3066, 3069, 3075, 3080, 3085, 3089, 3144, 3150, 3171, 3177, 3190, 3204, 3217
Zero-point energy: 242.1 kcal/mol
Entropy at 298.15 K (vibrations below 60 cm^-1 counted as 60): 592.4 J/(mol K)
Rotational constants (GHz): 0.394, 0.314, 0.285

COC(=O)c1ccccc1CCCc1nnon1, C12H13N3O3

31
COC(=O)c1ccccc1CCCc1nnon1 C12H13N3O3
H -1.5776 -3.3615 -3.2152
O -2.0174 -2.7549 -1.2792
O 3.5361 3.3825 1.4844
C 0.4399 2.5628 -0.0697
N 3.7039 3.9244 0.2155
C -2.4364 -3.0962 -2.6041
H 1.2813 -0.5280 -1.4184
C 0.5631 -0.2638 1.8140
C -1.5701 -1.9152 1.2302
H 1.1468 1.7999 -1.9509
C 1.7794 3.0188 0.3786
H 2.1025 0.3462 -0.1336
H -0.0819 3.4203 -0.4947
O -0.8507 -1.0851 -2.2014
C 0.2652 -0.5111 0.4714
C -1.2040 -1.6868 -1.2146
C -1.2679 -1.6352 2.5534
C 1.1256 0.1445 -0.5795
H -0.1193 2.2288 0.8028
H -3.1007 -3.9443 -2.4873
H -2.9552 -2.2598 -3.0649
C -0.8228 -1.3580 0.1870
H -0.4605 1.2557 -1.5154
N 2.6605 3.7062 -0.4429
H 1.4047 0.3741 2.0502
C -0.1915 -0.8070 2.8453
N 2.3024 2.8152 1.5499
H -2.3917 -2.5714 0.9893
C 0.5335 1.4509 -1.1185
H 0.0646 -0.5854 3.8717
H -1.8617 -2.0662 3.3465

Frequencies (harmonic, cm-1): 22, 26, 44, 64, 83, 86, 112, 157, 171, 184, 225, 233, 326, 338, 352, 376, 406, 442, 457, 502, 528, 587, 656, 670, 673, 700, 723, 742, 766, 792, 822, 840, 848, 883, 910, 939, 984, 993, 1006, 1012, 1015, 1048, 1066, 1081, 1102, 1112, 1160, 1174, 1182, 1186, 1195, 1222, 1230, 1283, 1303, 1319, 1332, 1340, 1359, 1384, 1386, 1464, 1478, 1481, 1487, 1494, 1496, 1499, 1508, 1530, 1600, 1623, 1649, 1769, 3043, 3057, 3065, 3067, 3119, 3124, 3128, 3147, 3180, 3180, 3192, 3206, 3226
Zero-point energy: 152.9 kcal/mol
Entropy at 298.15 K (vibrations below 60 cm^-1 counted as 60): 540.5 J/(mol K)
Rotational constants (GHz): 0.844, 0.223, 0.184

COC(=O)c1ccccc1CNc1ccno1, C12H12N2O3

29
COC(=O)c1ccccc1CNc1ccno1 C12H12N2O3
H -2.0283 -0.5313 0.1020
H -2.0862 -2.3263 2.2668
N -0.0514 -4.2570 0.5149
H -0.4500 -1.4947 -2.1656
H 3.9225 1.2837 0.4678
C -0.7134 -0.6979 -1.4738
C -0.7292 -3.9922 1.6009
C -1.4805 4.1043 0.3177
N -1.5958 -1.2538 -0.4531
C 2.9909 0.9002 0.0776
H 1.7032 -1.7985 -1.5086
C 1.8309 1.6522 0.1900
C 1.7400 -0.8270 -1.0355
C 0.5596 -0.0948 -0.9212
H 3.8405 -0.9406 -0.6301
H -2.1405 4.0677 -0.5443
C -1.1676 -2.3285 0.2710
O -0.3326 3.2756 0.1000
C -0.6106 1.9833 -0.1107
H 1.8549 2.6229 0.6605
C 2.9441 -0.3440 -0.5378
O -1.7469 1.5617 -0.1328
H -1.2920 0.0432 -2.0174
H -1.0894 5.1045 0.4605
H -0.6672 -4.6881 2.4213
H -2.0241 3.7727 1.1982
C -1.4570 -2.7830 1.5268
O -0.3387 -3.1771 -0.3513
C 0.6149 1.1628 -0.2936

Frequencies (harmonic, cm-1): 25, 38, 61, 76, 101, 133, 146, 165, 185, 217, 264, 329, 342, 357, 409, 440, 464, 505, 533, 614, 620, 639, 674, 708, 724, 731, 754, 769, 818, 824, 857, 895, 908, 912, 926, 972, 985, 1005, 1012, 1013, 1054, 1068, 1104, 1119, 1169, 1182, 1186, 1216, 1219, 1230, 1247, 1310, 1324, 1338, 1343, 1384, 1388, 1479, 1481, 1484, 1493, 1497, 1508, 1529, 1552, 1624, 1648, 1655, 1756, 3069, 3091, 3144, 3152, 3183, 3187, 3197, 3208, 3223, 3245, 3286, 3591
Zero-point energy: 143.4 kcal/mol
Entropy at 298.15 K (vibrations below 60 cm^-1 counted as 60): 512.6 J/(mol K)
Rotational constants (GHz): 0.763, 0.327, 0.259

COC(=O)c1ccccc1N(C)C1CCC1, C13H17NO2

33
COC(=O)c1ccccc1N(C)C1CCC1 C13H17NO2
H 2.1690 -1.6376 3.8281
O 2.6820 -0.2733 2.3494
H -2.2968 -2.1598 -0.4194
H -1.4298 -1.2271 1.7163
C -2.8528 -1.3108 -0.8151
H 1.2193 3.3196 -2.2014
H -3.7904 -1.2004 -0.2752
C 1.6790 -0.5249 1.4809
C 2.5157 1.4879 0.3170
C 3.0132 -1.3769 3.1948
H -2.5210 0.8392 -0.9188
C 1.4476 0.6171 0.5593
H 3.4160 1.3651 0.8989
H -0.6933 1.8759 -1.7565
H -0.7011 -1.1649 -2.3383
O 1.0972 -1.5825 1.4648
C -1.9209 -0.0840 -0.9125
H 3.8517 -1.0415 3.7947
H 3.2950 3.1122 -0.8441
H -0.6549 0.3025 2.1224
C 0.2107 1.7394 -1.1846
C -1.3388 -0.1810 1.4311
H -2.3138 0.3072 1.5305
H -1.4549 0.2469 -3.1115
N -0.8604 -0.0372 0.0643
H -2.8646 -2.3185 -2.8379
C 0.2469 0.7573 -0.1796
C -2.8852 -1.3448 -2.3570
H 3.2879 -2.2436 2.5993
C 2.4529 2.4600 -0.6667
C -1.5798 -0.5210 -2.3526
H -3.7191 -0.7690 -2.7540
C 1.2935 2.5685 -1.4269

Frequencies (harmonic, cm-1): 29, 57, 71, 98, 112, 126, 156, 168, 173, 196, 215, 251, 301, 308, 339, 364, 416, 441, 464, 541, 549, 573, 636, 668, 725, 746, 770, 793, 807, 820, 854, 874, 919, 942, 966, 973, 985, 996, 1002, 1049, 1074, 1087, 1110, 1135, 1145, 1158, 1168, 1182, 1186, 1205, 1221, 1242, 1254, 1262, 1268, 1277, 1281, 1303, 1320, 1344, 1379, 1394, 1462, 1476, 1478, 1486, 1490, 1495, 1498, 1508, 1509, 1517, 1539, 1613, 1646, 1770, 2942, 3003, 3062, 3067, 3070, 3075, 3096, 3124, 3131, 3142, 3143, 3143, 3174, 3184, 3205, 3223, 3226
Zero-point energy: 175.8 kcal/mol
Entropy at 298.15 K (vibrations below 60 cm^-1 counted as 60): 519.8 J/(mol K)
Rotational constants (GHz): 0.785, 0.396, 0.287